Calculated proton affinities of N#CC(CB(O)O)c1ccccc1 (gas phase, 298.15 K, machine-learned potential, ±2 kJ/mol):

{"ion_formed": "[NH+]#CC(CB(O)O)c1ccccc1", "atom": "N", "proton_affinity_kj_per_mol": 830.7}
{"ion_formed": "N#CC(CB(O)[OH2+])c1ccccc1", "atom": "O", "proton_affinity_kj_per_mol": 788.1}